## Reaction thermochemistry, calculated (isolated molecules, 298.15 K, from a machine-learned potential, ±0.03 eV)

reaction: type, heat of reaction (eV)
C=C(C)CC(=O)N=CCC + C -> C=C(C)C + CCC=NC(C)=O: exchange of groups with methane, 0.068
C=C(C)CC(=O)N=CCC + BrBr -> CCC=NC(=O)CC(C)(Br)CBr: addition of bromine to the C=C bond, -1.244
C=C(C)CC(=O)N=CCC + [H][H] -> C=C(C)CC(=O)NCCC: hydrogenation of the C=N bond, -1.449
C=C(C)CC(=O)N=CCC + Cl -> CCC=NC(=O)CC(C)CCl: addition of hydrogen chloride to the C=C bond, -0.642
O=C(CC1CC1)Oc1ccccc1 + O -> O=C(O)CC1CC1 + Oc1ccccc1: hydrolysis of the C(=O)-O bond, -0.085
O=C(CC1CC1)Oc1ccccc1 + [H][H] -> CCCCC(=O)Oc1ccccc1: opening of the three-membered ring with hydrogen, -1.598
O=C(CC1CC1)Oc1ccccc1 + O[N+](=O)[O-] -> O=C(CC1CC1)Oc1cccc([N+](=O)[O-])c1 + O: nitration of the aromatic ring with nitric acid, -1.287
O=C(CC1CC1)Oc1ccccc1 + C -> CCC1CC1 + O=COc1ccccc1: exchange of groups with methane, 0.420
COc1ccc(CCCC(N)=O)cc1 + O[N+](=O)[O-] -> COc1ccc(CCCC(N)=O)c([N+](=O)[O-])c1 + O: nitration of the aromatic ring with nitric acid, -1.251
COc1ccc(CCCC(N)=O)cc1 + ClCl -> COc1ccc(CCCC(N)=O)c(Cl)c1 + Cl: chlorination of the aromatic ring, -1.309
COc1ccc(CCCC(N)=O)cc1 + C -> CCCCc1ccc(OC)cc1 + NC=O: exchange of groups with methane, 0.429
COc1ccc(CCCC(N)=O)cc1 + ClCl -> COc1ccc(CCC(Cl)C(N)=O)cc1 + Cl: chlorination of a saturated carbon, -1.291
C#CCC(=O)OCN(C)C + O -> C#CCC(=O)O + CN(C)CO: hydrolysis of the C(=O)-O bond, 0.194
C#CCC(=O)OCN(C)C + ClCl -> C#CC(Cl)C(=O)OCN(C)C + Cl: chlorination of a saturated carbon, -0.993
C#CCC(=O)OCN(C)C + C -> C#C + CCC(=O)OCN(C)C: exchange of groups with methane, 0.167
C#CCC(=O)OCN(C)C + [H][H] -> C=CCC(=O)OCN(C)C: hydrogenation of the C#C bond to C=C, -1.842
O=C(O)CCc1cccc(C2CC2)c1 + O[N+](=O)[O-] -> O=C(O)CCc1ccc([N+](=O)[O-])c(C2CC2)c1 + O: nitration of the aromatic ring with nitric acid, -1.230
O=C(O)CCc1cccc(C2CC2)c1 + ClCl -> O=C(O)C(Cl)Cc1cccc(C2CC2)c1 + Cl: chlorination of a saturated carbon, -1.168
O=C(O)CCc1cccc(C2CC2)c1 -> CCc1cccc(C2CC2)c1 + O=C=O: loss of carbon dioxide, -0.278
O=C(O)CCc1cccc(C2CC2)c1 + ClCl -> O=C(O)CCc1cccc(C2(Cl)CC2)c1 + Cl: chlorination of a saturated carbon, -1.250
CS(=O)(=O)C1COC(C(=O)O)C1 + CN -> CNC(=O)C1CC(S(C)(=O)=O)CO1 + O: condensation of the acid with methylamine, -0.460
CS(=O)(=O)C1COC(C(=O)O)C1 -> CS(=O)(=O)C1CCOC1 + O=C=O: loss of carbon dioxide, -0.309
CS(=O)(=O)C1COC(C(=O)O)C1 + ClCl -> CS(=O)(=O)C1CC(C(=O)O)OC1Cl + Cl: chlorination of a saturated carbon, -1.371
CS(=O)(=O)C1COC(C(=O)O)C1 + C -> CC1CC(S(C)(=O)=O)CO1 + O=CO: exchange of groups with methane, 0.189